## Reaction energies, calculated (gas phase, 298.15 K, from a machine-learned potential, ±0.6 kcal/mol)

reaction	type	ΔH (kcal/mol)
N#CC=C(O)CB(O)O + C → CB(O)O + CC(O)=CC#N	exchange of groups with methane	3.4